Heats of reaction, calculated (gas phase, 298.15 K, machine-learned potential, ±2 kJ/mol):

reaction: type | heat of reaction (kJ/mol) | Gibbs energy of reaction (kJ/mol)
CSSCC1CC1 + C (methane) = CC1CC1 (methylcyclopropane) + CSSC (dimethyl disulfide): exchange of groups with methane | 18 | 10
CSSCC1CC1 + [H][H] (hydrogen) = CCCCSSC: opening of the three-membered ring with hydrogen | -151 | -118
CSSCC1CC1 + ClCl (chlorine) = CSSCC1(Cl)CC1 + Cl (hydrogen chloride): chlorination of a saturated carbon | -124 | -119
CSSCC1CC1 + [H][H] (hydrogen) = CSSCC(C)C: opening of the three-membered ring with hydrogen | -158 | -126
CSSCC1CCC1 + [H][H] (hydrogen) = CCC(C)CSSC: opening of the four-membered ring with hydrogen | -146 | -115
CSSCC1CCC1 + ClCl (chlorine) = CSSCC1(Cl)CCC1 + Cl (hydrogen chloride): chlorination of a saturated carbon | -134 | -131
CSSCC1CCC1 + [H][H] (hydrogen) = CCCCCSSC: opening of the four-membered ring with hydrogen | -139 | -111
CSSCC1CCC1 + [H][H] (hydrogen) = CS (methanethiol) + SCC1CCC1: cleavage of the disulfide with hydrogen | -19 | -34
CSSCC=O + NO (hydroxylamine) = CSSCC=NO + O (water): oxime formation | -54 | -47
CSSCC=O + C#N (hydrogen cyanide) = CSSCC(O)C#N: addition of hydrogen cyanide to the carbonyl group | -54 | -4
CSSCC=O + O (water) = CSSCC(O)O: hydration of the carbonyl group | -31 | 18
CSSCC=O + ClCl (chlorine) = O=CCSSCCl + Cl (hydrogen chloride): chlorination of a saturated carbon | -110 | -107
CSSCCC#N + O (water) = CSSCCC(N)=O: addition of water to the C≡N bond | -78 | -27
CSSCCC#N + [H][H] (hydrogen) = CS (methanethiol) + N#CCCS: cleavage of the disulfide with hydrogen | -18 | -32
CSSCCC#N + ClCl (chlorine) = CSSC(Cl)CC#N + Cl (hydrogen chloride): chlorination of a saturated carbon | -113 | -108
CSSCCC#N + ClCl (chlorine) = N#CCCSSCCl + Cl (hydrogen chloride): chlorination of a saturated carbon | -112 | -108
CSSCCN + [H][H] (hydrogen) = CS (methanethiol) + NCCS: cleavage of the disulfide with hydrogen | -18 | -32
CSSCCN + ClCl (chlorine) = CSSC(Cl)CN + Cl (hydrogen chloride): chlorination of a saturated carbon | -124 | -120
CSSCCN + C (methane) = CCSSC + CN (methylamine): exchange of groups with methane | 23 | 14
CSSCCN + ClCl (chlorine) = CSSCC(N)Cl + Cl (hydrogen chloride): chlorination of a saturated carbon | -142 | -140
CSSCF + ClCl (chlorine) = CSSC(F)Cl + Cl (hydrogen chloride): chlorination of a saturated carbon | -119 | -116
CSSCF + [H][H] (hydrogen) = CS (methanethiol) + FCS: cleavage of the disulfide with hydrogen | -18 | -32
CSSCF + ClCl (chlorine) = FCSSCCl + Cl (hydrogen chloride): chlorination of a saturated carbon | -108 | -106
CSSCO + ClCl (chlorine) = CSSC(O)Cl + Cl (hydrogen chloride): chlorination of a saturated carbon | -132 | -129
CSSCO = CSSC=O + [H][H] (hydrogen): loss of hydrogen from the alcohol | 55 | 19
CSSCO + [H][H] (hydrogen) = CS (methanethiol) + OCS: cleavage of the disulfide with hydrogen | -20 | -34
CSSCO + ClCl (chlorine) = OCSSCCl + Cl (hydrogen chloride): chlorination of a saturated carbon | -118 | -114